Calculated bond lengths and angles (gas phase, atoms numbered as in the SMILES, hydrogens last)

CO[C@H]1CCN[C@@H]1/C=C\[Si](C)(C)C

| bond | length (Å) |
| --- | --- |
| C1-O2 | 1.410 |
| O2-C3 | 1.414 |
| C3-C4 | 1.542 |
| C4-C5 | 1.527 |
| C5-N6 | 1.462 |
| N6-C7 | 1.462 |
| C7-C8 | 1.493 |
| C8=C9 | 1.341 |
| C9-Si10 | 1.870 |
| Si10-C11 | 1.871 |
| Si10-C12 | 1.869 |
| Si10-C13 | 1.869 |
| C7-C3 | 1.538 |
| C1-H14 | 1.087 |
| C1-H15 | 1.094 |
| C1-H16 | 1.094 |
| C3-H17 | 1.095 |
| C4-H18 | 1.088 |
| C4-H19 | 1.089 |
| C5-H20 | 1.098 |
| C5-H21 | 1.088 |
| N6-H22 | 1.011 |
| C7-H23 | 1.095 |
| C8-H24 | 1.088 |
| C9-H25 | 1.090 |
| C11-H26 | 1.091 |
| C11-H27 | 1.091 |
| C11-H28 | 1.091 |
| C12-H29 | 1.091 |
| C12-H30 | 1.091 |
| C12-H31 | 1.092 |
| C13-H32 | 1.092 |
| C13-H33 | 1.089 |
| C13-H34 | 1.091 |

| angle | value (degrees) |
| --- | --- |
| C1-O2-C3 | 112.3 |
| O2-C3-C4 | 114.1 |
| O2-C3-C7 | 107.4 |
| C4-C3-C7 | 104.8 |
| C3-C4-C5 | 103.9 |
| C4-C5-N6 | 101.7 |
| C5-N6-C7 | 104.3 |
| N6-C7-C8 | 112.5 |
| N6-C7-C3 | 102.5 |
| C8-C7-C3 | 113.3 |
| C7-C8-C9 | 126.3 |
| C8-C9-Si10 | 131.9 |
| C9-Si10-C11 | 106.0 |
| C9-Si10-C12 | 108.3 |

C=C[C@H](O)CC(=O)CCCO

| bond | length (Å) |
| --- | --- |
| C1=C2 | 1.330 |
| C2-C3 | 1.496 |
| C3-O4 | 1.412 |
| C3-C5 | 1.526 |
| C5-C6 | 1.511 |
| C6=O7 | 1.217 |
| C6-C8 | 1.509 |
| C8-C9 | 1.520 |
| C9-C10 | 1.513 |
| C10-O11 | 1.425 |
| C1-H12 | 1.079 |
| C1-H13 | 1.080 |
| C2-H14 | 1.084 |
| C3-H15 | 1.098 |
| O4-H16 | 0.963 |
| C5-H17 | 1.093 |
| C5-H18 | 1.094 |
| C8-H19 | 1.094 |
| C8-H20 | 1.091 |
| C9-H21 | 1.090 |
| C9-H22 | 1.090 |
| C10-H23 | 1.093 |
| C10-H24 | 1.092 |
| O11-H25 | 0.958 |

| angle | value (degrees) |
| --- | --- |
| C1-C2-C3 | 124.3 |
| C2-C3-O4 | 109.5 |
| C2-C3-C5 | 110.5 |
| O4-C3-C5 | 110.8 |
| C3-C5-C6 | 113.2 |
| C5-C6-O7 | 121.6 |
| C5-C6-C8 | 116.4 |
| O7-C6-C8 | 122.0 |
| C6-C8-C9 | 114.0 |
| C8-C9-C10 | 112.6 |
| C9-C10-O11 | 107.6 |

C[C@H]1CCCC[C@H]1[C@H](O)c1csc2c1NCNCCC2

| bond | length (Å) |
| --- | --- |
| C1-C2 | 1.528 |
| C2-C3 | 1.532 |
| C3-C4 | 1.526 |
| C4-C5 | 1.525 |
| C5-C6 | 1.526 |
| C6-C7 | 1.529 |
| C7-C8 | 1.529 |
| C8-O9 | 1.437 |
| C8-C10 | 1.502 |
| C10:C11 | 1.364 |
| C11:S12 | 1.709 |
| S12:C13 | 1.725 |
| C13:C14 | 1.375 |
| C14-N15 | 1.414 |
| N15-C16 | 1.454 |
| C16-N17 | 1.440 |
| N17-C18 | 1.457 |
| C18-C19 | 1.531 |
| C19-C20 | 1.530 |
| C7-C2 | 1.537 |
| C14:C10 | 1.440 |
| C20-C13 | 1.503 |
| C1-H21 | 1.089 |
| C1-H22 | 1.089 |
| C1-H23 | 1.090 |
| C2-H24 | 1.094 |
| C3-H25 | 1.095 |
| C3-H26 | 1.092 |
| C4-H27 | 1.091 |
| C4-H28 | 1.093 |
| C5-H29 | 1.095 |
| C5-H30 | 1.091 |
| C6-H31 | 1.094 |
| C6-H32 | 1.089 |
| C7-H33 | 1.096 |
| C8-H34 | 1.096 |
| O9-H35 | 0.960 |
| C11-H36 | 1.078 |
| N15-H37 | 1.011 |
| C16-H38 | 1.099 |
| C16-H39 | 1.099 |
| N17-H40 | 1.008 |
| C18-H41 | 1.091 |
| C18-H42 | 1.099 |
| C19-H43 | 1.087 |
| C19-H44 | 1.092 |
| C20-H45 | 1.093 |
| C20-H46 | 1.092 |

| angle | value (degrees) |
| --- | --- |
| C1-C2-C3 | 111.3 |
| C1-C2-C7 | 113.8 |
| C3-C2-C7 | 108.8 |
| C2-C3-C4 | 112.6 |
| C3-C4-C5 | 110.8 |
| C4-C5-C6 | 111.5 |
| C5-C6-C7 | 110.9 |
| C6-C7-C8 | 111.1 |
| C6-C7-C2 | 111.6 |
| C8-C7-C2 | 113.4 |
| C7-C8-O9 | 106.0 |
| C7-C8-C10 | 114.4 |
| O9-C8-C10 | 110.4 |
| C8-C10-C11 | 123.4 |

C[C@H]1CCCC[C@H]1[C@@H](O)c1csc2c1NCNCCC2

| bond | length (Å) |
| --- | --- |
| C1-C2 | 1.527 |
| C2-C3 | 1.532 |
| C3-C4 | 1.525 |
| C4-C5 | 1.524 |
| C5-C6 | 1.525 |
| C6-C7 | 1.529 |
| C7-C8 | 1.527 |
| C8-O9 | 1.434 |
| C8-C10 | 1.502 |
| C10:C11 | 1.363 |
| C11:S12 | 1.709 |
| S12:C13 | 1.727 |
| C13:C14 | 1.377 |
| C14-N15 | 1.411 |
| N15-C16 | 1.476 |
| C16-N17 | 1.431 |
| N17-C18 | 1.454 |
| C18-C19 | 1.534 |
| C19-C20 | 1.528 |
| C7-C2 | 1.540 |
| C14:C10 | 1.442 |
| C20-C13 | 1.507 |
| C1-H21 | 1.089 |
| C1-H22 | 1.090 |
| C1-H23 | 1.090 |
| C2-H24 | 1.091 |
| C3-H25 | 1.092 |
| C3-H26 | 1.095 |
| C4-H27 | 1.091 |
| C4-H28 | 1.093 |
| C5-H29 | 1.095 |
| C5-H30 | 1.091 |
| C6-H31 | 1.095 |
| C6-H32 | 1.091 |
| C7-H33 | 1.095 |
| C8-H34 | 1.096 |
| O9-H35 | 0.960 |
| C11-H36 | 1.078 |
| N15-H37 | 1.012 |
| C16-H38 | 1.096 |
| C16-H39 | 1.091 |
| N17-H40 | 1.011 |
| C18-H41 | 1.092 |
| C18-H42 | 1.092 |
| C19-H43 | 1.087 |
| C19-H44 | 1.092 |
| C20-H45 | 1.092 |
| C20-H46 | 1.096 |

| angle | value (degrees) |
| --- | --- |
| C1-C2-C3 | 111.6 |
| C1-C2-C7 | 113.5 |
| C3-C2-C7 | 109.1 |
| C2-C3-C4 | 112.7 |
| C3-C4-C5 | 110.5 |
| C4-C5-C6 | 111.3 |
| C5-C6-C7 | 111.3 |
| C6-C7-C8 | 111.2 |
| C6-C7-C2 | 111.9 |
| C8-C7-C2 | 112.2 |
| C7-C8-O9 | 106.8 |
| C7-C8-C10 | 114.1 |
| O9-C8-C10 | 110.7 |
| C8-C10-C11 | 123.0 |